# Computed tautomeric equilibria (gas phase, 298.15 K, machine-learned potential, ±0.5 kcal/mol)

tautomer A: tautomer B, ΔH (A to B) (kcal/mol), ΔG (A to B) (kcal/mol), B at equilibrium (%)
COCC(O)=C1CCO1: COCC(=O)C1CCO1, -6.7, -6.7, >99
COC=C(O)C1CCO1: COCC(=O)C1CCO1, -5.2, -5.1, >99
CCC1C(=S)C=CC=C1OC: CCc1c(S)cccc1OC, -21.2, -21.7, >99
OCCCC1=CC(=S)CC=C1: OCCCc1cccc(S)c1, -23.5, -23.5, >99
OCCC=C1C=CC=C(S)C1: OCCCc1cccc(S)c1, -26.6, -26.6, >99
OCCCC1=CC=CC(=S)C1: OCCCc1cccc(S)c1, -24.4, -24.4, >99
OCCC=C1C=CCC(S)=C1: OCCCc1cccc(S)c1, -23.9, -24.0, >99
C=C(O)OC(C)c1ccc(C(F)(F)F)cc1: CC(=O)OC(C)c1ccc(C(F)(F)F)cc1, -25.7, -26.4, >99
O=C(O)C(O)=CC(F)(F)F: O=C(O)C(=O)CC(F)(F)F, -5.5, -5.8, >99
C=Cc1cnccc1C(=C)O: C=Cc1cnccc1C(C)=O, -10.0, -10.4, >99
CC(O)=NN1CCOC(=CO)C1: CC(=O)NN1CCOC(C=O)C1, -8.6, -9.8, >99
C=C(O)NN1CCOC(=CO)C1: CC(=O)NN1CCOC(C=O)C1, -29.2, -30.5, >99
CC(O)=NN1CCOC(C=O)C1: CC(=O)NN1CCOC(C=O)C1, -3.7, -4.5, >99
CC(=O)NN1CCOC(=CO)C1: CC(=O)NN1CCOC(C=O)C1, -4.9, -5.4, >99